Bond strengths (calculated, gas phase, 298.15 K, ±0.02 eV):

OC(=COC(F)(F)F)COC(F)(F)F:

bond	radicals formed	bond dissociation enthalpy (eV)
C-O	[O]C=C(O)COC(F)(F)F + F[C](F)F	2.999
C-O	[CH2]C(O)=COC(F)(F)F + [O]C(F)(F)F	3.595
O-H	[O]C(=COC(F)(F)F)COC(F)(F)F + hydrogen atom, [H]	3.595
C-H	OC([CH]OC(F)(F)F)=COC(F)(F)F + hydrogen atom, [H]	3.824
C-O	[O]CC(O)=COC(F)(F)F + F[C](F)F	4.490
C-C	O[C]=COC(F)(F)F + [CH2]OC(F)(F)F	4.537
C-O	[CH]=C(O)COC(F)(F)F + [O]C(F)(F)F	4.774
C-O	hydroxyl radical, [OH] + FC(F)(F)OC=[C]COC(F)(F)F	4.899
C-H	OC(=[C]OC(F)(F)F)COC(F)(F)F + hydrogen atom, [H]	5.067
C-F	OC(=COC(F)(F)F)CO[C](F)F + fluorine atom, [F]	5.546
C-F	OC(=CO[C](F)F)COC(F)(F)F + fluorine atom, [F]	5.556

OC(=Cc1ccc(F)cc1)CCCl:

bond	radicals formed	bond dissociation enthalpy (eV)
C-C	[CH2]C(O)=Cc1ccc(F)cc1 + [CH2]Cl	3.136
O-H	[O]C(=Cc1ccc(F)cc1)CCCl + hydrogen atom, [H]	3.303
C-H	OC([CH]CCl)=Cc1ccc(F)cc1 + hydrogen atom, [H]	3.699
C-Cl	[CH2]CC(O)=Cc1ccc(F)cc1 + chlorine atom, [Cl]	3.708
C-H	OC(=Cc1ccc(F)cc1)C[CH]Cl + hydrogen atom, [H]	4.265
C-C	O[C]=Cc1ccc(F)cc1 + [CH2]CCl	4.421
C-H	OC(=[C]c1ccc(F)cc1)CCCl + hydrogen atom, [H]	4.615
C-H	OC(=Cc1[c]cc(F)cc1)CCCl + hydrogen atom, [H]	4.749
C-O	hydroxyl radical, [OH] + Fc1ccc(C=[C]CCCl)cc1	4.757
C-H	OC(=Cc1c[c]c(F)cc1)CCCl + hydrogen atom, [H]	4.989
C-C	[CH]=C(O)CCCl + Fc1cc[c]cc1	5.175
C-F	OC(=Cc1cc[c]cc1)CCCl + fluorine atom, [F]	5.487

OC(=Cc1ccco1)COc1ccccc1:

bond	radicals formed	bond dissociation enthalpy (eV)
C-O	[CH2]C(O)=Cc1ccco1 + phenoxy radical, [O]c1ccccc1	2.115
O-H	[O]C(=Cc1ccco1)COc1ccccc1 + hydrogen atom, [H]	3.256
C-H	OC([CH]Oc1ccccc1)=Cc1ccco1 + hydrogen atom, [H]	3.520
C-O	[O]CC(O)=Cc1ccco1 + phenyl radical, [c]1ccccc1	4.398
C-C	O[C]=Cc1ccco1 + [CH2]Oc1ccccc1	4.441
C-H	OC(=[C]c1ccco1)COc1ccccc1 + hydrogen atom, [H]	4.704
C-H	OC(=Cc1ccco1)COc1c[c]ccc1 + hydrogen atom, [H]	4.879
C-H	OC(=Cc1ccco1)COc1[c]cccc1 + hydrogen atom, [H]	4.891
C-H	OC(=Cc1ccco1)COc1cc[c]cc1 + hydrogen atom, [H]	4.930
C-O	hydroxyl radical, [OH] + [C](=Cc1ccco1)COc1ccccc1	4.945
C-H	OC(=Cc1c[c]co1)COc1ccccc1 + hydrogen atom, [H]	5.205
C-H	OC(=Cc1cc[c]o1)COc1ccccc1 + hydrogen atom, [H]	5.221
C-H	OC(=Cc1[c]cco1)COc1ccccc1 + hydrogen atom, [H]	5.228
C-C	[CH]=C(O)COc1ccccc1 + [c]1ccco1	5.723

OC(=Cc1cccs1)CCF:

bond	radicals formed	bond dissociation enthalpy (eV)
C-C	[CH2]C(O)=Cc1cccs1 + [CH2]F	3.206
O-H	[O]C(=Cc1cccs1)CCF + hydrogen atom, [H]	3.213
C-H	OC([CH]CF)=Cc1cccs1 + hydrogen atom, [H]	3.559
C-H	OC(=Cc1cccs1)C[CH]F + hydrogen atom, [H]	4.340
C-C	O[C]=Cc1cccs1 + [CH2]CF	4.492
C-H	OC(=[C]c1cccs1)CCF + hydrogen atom, [H]	4.495
C-O	hydroxyl radical, [OH] + FCC[C]=Cc1cccs1	4.776
C-H	OC(=Cc1[c]ccs1)CCF + hydrogen atom, [H]	4.896
C-F	[CH2]CC(O)=Cc1cccs1 + fluorine atom, [F]	4.907
C-H	OC(=Cc1c[c]cs1)CCF + hydrogen atom, [H]	4.988
C-H	OC(=Cc1cc[c]s1)CCF + hydrogen atom, [H]	5.090
C-C	[CH]=C(O)CCF + [c]1cccs1	5.408

OC(=Cc1cccs1)COC(F)(F)F:

bond	radicals formed	bond dissociation enthalpy (eV)
O-H	[O]C(=Cc1cccs1)COC(F)(F)F + hydrogen atom, [H]	3.119
C-O	[CH2]C(O)=Cc1cccs1 + [O]C(F)(F)F	3.402
C-H	OC([CH]OC(F)(F)F)=Cc1cccs1 + hydrogen atom, [H]	3.519
C-C	O[C]=Cc1cccs1 + [CH2]OC(F)(F)F	4.402
C-O	[O]CC(O)=Cc1cccs1 + F[C](F)F	4.494
C-H	OC(=[C]c1cccs1)COC(F)(F)F + hydrogen atom, [H]	4.524
C-O	hydroxyl radical, [OH] + FC(F)(F)OC[C]=Cc1cccs1	4.802
C-H	OC(=Cc1[c]ccs1)COC(F)(F)F + hydrogen atom, [H]	4.921
C-H	OC(=Cc1c[c]cs1)COC(F)(F)F + hydrogen atom, [H]	5.013
C-H	OC(=Cc1cc[c]s1)COC(F)(F)F + hydrogen atom, [H]	5.123
C-C	[CH]=C(O)COC(F)(F)F + [c]1cccs1	5.406
C-F	OC(=Cc1cccs1)CO[C](F)F + fluorine atom, [F]	5.554

OC(=Cc1ccncc1)Cc1cccs1:

bond	radicals formed	bond dissociation enthalpy (eV)
C-H	OC([CH]c1cccs1)=Cc1ccncc1 + hydrogen atom, [H]	3.383
O-H	[O]C(=Cc1ccncc1)Cc1cccs1 + hydrogen atom, [H]	3.428
C-C	O[C]=Cc1ccncc1 + [CH2]c1cccs1	3.804
C-C	[CH2]C(O)=Cc1ccncc1 + [c]1cccs1	4.009
C-H	OC(=Cc1c[c]ncc1)Cc1cccs1 + hydrogen atom, [H]	4.647
C-H	OC(=[C]c1ccncc1)Cc1cccs1 + hydrogen atom, [H]	4.688
C-H	OC(=Cc1[c]cncc1)Cc1cccs1 + hydrogen atom, [H]	4.731
C-O	hydroxyl radical, [OH] + [C](=Cc1ccncc1)Cc1cccs1	4.770
C-H	OC(=Cc1ccncc1)Cc1[c]ccs1 + hydrogen atom, [H]	5.006
C-H	OC(=Cc1ccncc1)Cc1c[c]cs1 + hydrogen atom, [H]	5.018
C-H	OC(=Cc1ccncc1)Cc1cc[c]s1 + hydrogen atom, [H]	5.104
C-C	[CH]=C(O)Cc1cccs1 + [c]1ccncc1	5.160

OC=C(O)CO:

bond	radicals formed	bond dissociation enthalpy (eV)
O-H	[O]C(=CO)CO + hydrogen atom, [H]	3.126
O-H	[O]C=C(O)CO + hydrogen atom, [H]	3.221
C-O	[CH2]C(O)=CO + hydroxyl radical, [OH]	3.440
C-H	O[CH]C(O)=CO + hydrogen atom, [H]	3.649
C-C	O[C]=CO + [CH2]O	4.451
O-H	[O]CC(O)=CO + hydrogen atom, [H]	4.592
C-O	hydroxyl radical, [OH] + [CH]=C(O)CO	4.808
C-O	OC=[C]CO + hydroxyl radical, [OH]	4.844
C-H	O[C]=C(O)CO + hydrogen atom, [H]	4.968

OCC=C(O)CC1CO1:

bond	radicals formed	bond dissociation enthalpy (eV)
C-O	hydroxyl radical, [OH] + [CH2]C=C(O)CC1CO1	3.395
C-H	O[CH]C=C(O)CC1CO1 + hydrogen atom, [H]	3.533
C-C	[CH2]C(O)=CCO + [CH]1CO1	3.621
O-H	[O]C(=CCO)CC1CO1 + hydrogen atom, [H]	3.628
C-H	OCC=C(O)[CH]C1CO1 + hydrogen atom, [H]	3.780
C-C	O[C]=CCO + [CH2]C1CO1	4.404
C-C	[CH2]O + [CH]=C(O)CC1CO1	4.414
C-H	OCC=C(O)C[C]1CO1 + hydrogen atom, [H]	4.483
C-H	OCC=C(O)CC1[CH]O1 + hydrogen atom, [H]	4.491
O-H	[O]CC=C(O)CC1CO1 + hydrogen atom, [H]	4.501
C-O	OCC=[C]CC1CO1 + hydroxyl radical, [OH]	4.805
C-H	OC[C]=C(O)CC1CO1 + hydrogen atom, [H]	4.812